**Electron affinities of radicals, computed (isolated molecules, 298.15 K, from a machine-learned potential, ±0.5 kcal/mol)**

| radical | anion | electron affinity (kcal/mol) |
| --- | --- | --- |
| [CH2]S(=O)COC(=S)CC | [CH2-]S(=O)COC(=S)CC | 48.8 |
| COC1[CH]C(=O)N(OC)C1 | COC1[CH-]C(=O)N(OC)C1 | 51.5 |
| CCC(=S)O[CH]S(C)=O | CCC(=S)O[CH-]S(C)=O | 51.6 |